## Conformers, computed (gas phase, atoms numbered as in the SMILES, hydrogens last, machine-learned potential, ±0.004 eV)

### C#C[C@]1(C(F)(F)F)CSCC[C@H]1N

conformer: shape | energy above the lowest (eV)
1: C2-C3-C4-F5 166°; C11-C12-N13-H22 -177°; C2 on C3 equatorial; C4 on C3 axial; N13 on C12 equatorial | 0.000
2: C2-C3-C4-F5 -170°; C11-C12-N13-H22 -166° | 0.049
3: C2-C3-C4-F5 -71°; C11-C12-N13-H22 56°; C2 on C3 equatorial; C4 on C3 axial; N13 on C12 equatorial | 0.054
4: C2-C3-C4-F5 61°; C11-C12-N13-H22 -178° | 0.091
5: C2-C3-C4-F5 -61°; C11-C12-N13-H22 64° | 0.122

### C#C[C@]1(C(F)(F)F)CSCC[C@@H]1N

1: C2-C3-C4-F5 -67°; C11-C12-N13-H22 -68°; C2 on C3 axial; C4 on C3 equatorial; N13 on C12 equatorial | 0.000
2: C2-C3-C4-F5 -72°; C11-C12-N13-H22 53°; C2 on C3 axial; C4 on C3 equatorial; N13 on C12 equatorial | 0.081
3: C2-C3-C4-F5 175°; C11-C12-N13-H22 54°; C2 on C3 equatorial; C4 on C3 axial; N13 on C12 axial | 0.125
4: C2-C3-C4-F5 57°; C11-C12-N13-H22 177°; C2 on C3 equatorial; C4 on C3 axial; N13 on C12 axial | 0.160
5: C2-C3-C4-F5 -64°; C11-C12-N13-H22 -73° | 0.173

### C#C[C@]1(C(F)(F)/N=C/c2ccc(S(C)(=O)=O)o2)CCCCO1

1: C2-C3-C4-F5 -61°; C3-C4-N7-C8 -96°; N7-C8-C9-C10 177°; C11-C12-S13-C14 -119°; C2 on C3 axial; C4 on C3 equatorial | 0.000
2: C2-C3-C4-F5 54°; C3-C4-N7-C8 -96°; N7-C8-C9-C10 1°; C11-C12-S13-C14 -114°; C2 on C3 axial; C4 on C3 equatorial | 0.000
3: C2-C3-C4-F5 -65°; C3-C4-N7-C8 92°; N7-C8-C9-C10 -176°; C11-C12-S13-C14 121°; C2 on C3 axial; C4 on C3 equatorial | 0.025
4: C2-C3-C4-F5 61°; C3-C4-N7-C8 103°; N7-C8-C9-C10 -5°; C11-C12-S13-C14 110°; C2 on C3 axial; C4 on C3 equatorial | 0.041

### C#C[C@]1(C(F)(F)/N=C\c2ccc(S(C)(=O)=O)o2)CCCCO1

1: C2-C3-C4-F5 60°; C3-C4-N7-C8 178°; N7-C8-C9-C10 3°; C11-C12-S13-C14 -113°; C2 on C3 axial; C4 on C3 equatorial | 0.000
2: C2-C3-C4-F5 -67°; C3-C4-N7-C8 -86°; N7-C8-C9-C10 168°; C11-C12-S13-C14 -127°; C2 on C3 axial; C4 on C3 equatorial | 0.001
3: C2-C3-C4-F5 57°; C3-C4-N7-C8 -178°; N7-C8-C9-C10 -3°; C11-C12-S13-C14 111°; C2 on C3 axial; C4 on C3 equatorial | 0.020
4: C2-C3-C4-F5 -180°; C3-C4-N7-C8 -88°; N7-C8-C9-C10 -49°; C11-C12-S13-C14 -128°; C2 on C3 axial; C4 on C3 equatorial | 0.042
5: C2-C3-C4-F5 -66°; C3-C4-N7-C8 -100°; N7-C8-C9-C10 5°; C11-C12-S13-C14 -114°; C2 on C3 axial; C4 on C3 equatorial | 0.057

### C#C[C@]1(C(F)(F)/N=N/[C@@H]2CS[C@H]3SCCC[C@H]32)CO1

1: C2-C3-C4-F5 -63°; C3-C4-N7-N8 -90°; N7-N8-C9-C10 -99°; S11 on C12 axial; C9 on C17 equatorial | 0.000
2: C2-C3-C4-F5 -178°; C3-C4-N7-N8 -40°; N7-N8-C9-C10 -119°; S11 on C12 axial; C9 on C17 equatorial | 0.006
3: C2-C3-C4-F5 -56°; C3-C4-N7-N8 97°; N7-N8-C9-C10 -133°; S11 on C12 equatorial; C9 on C17 axial | 0.018
4: C2-C3-C4-F5 -179°; C3-C4-N7-N8 -36°; N7-N8-C9-C10 -130°; S11 on C12 equatorial; C9 on C17 axial | 0.037

### C#C[C@@]1(C(N)=O)CC[C@](C#N)(OC(F)(F)F)CC1

1: C2-C3-C4-N5 -9°; C3-C4-N5-H20 6°; C8-C9-O12-C13 47°; C9-O12-C13-F14 -77°; C2 on C3 equatorial; C4 on C3 axial; C10 on C9 axial; O12 on C9 equatorial | 0.000
2: C2-C3-C4-N5 -7°; C3-C4-N5-H20 180°; C8-C9-O12-C13 87°; C9-O12-C13-F14 78°; C2 on C3 equatorial; C4 on C3 axial; C10 on C9 axial; O12 on C9 equatorial | 0.034
3: C2-C3-C4-N5 -12°; C3-C4-N5-H20 -180°; C8-C9-O12-C13 -170°; C9-O12-C13-F14 81° | 0.184
4: C2-C3-C4-N5 -13°; C3-C4-N5-H20 -180°; C8-C9-O12-C13 50°; C9-O12-C13-F14 38° | 0.206